Enthalpies of homolysis of C=C(C)CC(CO)c1ccc(C(F)(F)F)cc1, calculated (gas phase, 298.15 K, from a machine-learned potential, ±0.03 eV):

| bond | radicals formed | enthalpy of homolysis (eV) |
| --- | --- | --- |
| C-F | C=C(C)CC(CO)c1ccc([C](F)F)cc1 + [F] (fluorine atom) | 5.202 |
| C-H | C=C(C)CC(CO)c1c[c]c(C(F)(F)F)cc1 + [H] (hydrogen atom) | 4.947 |
| C-H | C=C(C)CC(CO)c1[c]cc(C(F)(F)F)cc1 + [H] (hydrogen atom) | 4.885 |
| C-H | [CH]=C(C)CC(CO)c1ccc(C(F)(F)F)cc1 + [H] (hydrogen atom) | 4.861 |
| C-C | C=C(C)CC(CO)c1cc[c]cc1 + F[C](F)F | 4.807 |
| O-H | C=C(C)CC(C[O])c1ccc(C(F)(F)F)cc1 + [H] (hydrogen atom) | 4.591 |
| C-C | C=C(C)C[CH]CO + FC(F)(F)c1cc[c]cc1 | 4.478 |
| C-C | C=[C]CC(CO)c1ccc(C(F)(F)F)cc1 + [CH3] (methyl radical) | 4.332 |
| C-C | C=[C]C + [CH2]C(CO)c1ccc(C(F)(F)F)cc1 | 4.278 |
| C-H | C=C(C)CC([CH]O)c1ccc(C(F)(F)F)cc1 + [H] (hydrogen atom) | 4.126 |
| C-O | [CH2]C(CC(=C)C)c1ccc(C(F)(F)F)cc1 + [OH] (hydroxyl radical) | 4.121 |
| C-H | [CH2]C(=C)CC(CO)c1ccc(C(F)(F)F)cc1 + [H] (hydrogen atom) | 3.872 |
| C-H | C=C(C)C[C](CO)c1ccc(C(F)(F)F)cc1 + [H] (hydrogen atom) | 3.836 |
| C-H | C=C(C)[CH]C(CO)c1ccc(C(F)(F)F)cc1 + [H] (hydrogen atom) | 3.785 |
| C-C | C=C(C)C[CH]c1ccc(C(F)(F)F)cc1 + [CH2]O | 3.234 |
| C-C | [CH2]C(=C)C + OC[CH]c1ccc(C(F)(F)F)cc1 | 2.854 |